Calculated positions (Å), relaxed molecules. Atoms in no particular order

27
C9H18
H 1.684 -1.518 1.090
H -1.310 -0.461 1.518
H -1.736 0.766 2.716
H 0.768 1.201 -0.037
H 0.686 0.229 2.841
C -1.623 -1.378 -1.826
H 1.562 2.552 2.652
H -2.165 -1.278 -0.885
C -0.232 -0.755 -1.730
C 1.151 -0.866 0.405
H -1.553 1.215 1.020
C 0.319 0.878 2.040
H 0.669 -2.507 -0.776
C 0.565 -1.431 -0.654
H 0.648 -1.910 -3.336
H 1.472 -0.381 -3.024
H 0.156 3.002 1.684
C 0.496 -0.862 -3.070
H -0.085 -0.394 -3.865
H -1.549 -2.441 -2.060
C 0.511 2.328 2.467
H -2.208 -0.900 -2.613
C -1.156 0.576 1.813
H -0.348 0.302 -1.486
H 2.176 0.903 0.963
H -0.051 2.547 3.375
C 1.146 0.584 0.781

Bonds of each atom but hydrogen, with their lengths:
C6: H8 1.091, C9 1.527, H20 1.091, H22 1.091
C9: C6 1.527, C14 1.500, C18 1.529, H24 1.091
C10: H1 1.086, C14 1.336, C27 1.498
C12: H5 1.094, C21 1.524, C23 1.523, C27 1.535
C14: C9 1.500, C10 1.336, H13 1.088
C18: C9 1.529, H15 1.092, H16 1.089, H19 1.090
C21: H7 1.090, C12 1.524, H17 1.092, H26 1.090
C23: H2 1.089, H3 1.090, H11 1.093, C12 1.523
C27: H4 1.092, C10 1.498, C12 1.535, H25 1.094

Double bond: C10=C14

C14=C10 Z: C9 and C27 on the same side

SMILES: CC(C)/C=C\CC(C)C

Atoms in the order of the SMILES: C6, C9, C18, C14, C10, C27, C12, C21, C23

---

24
C8H11N2O2P
C 3.449 -0.507 -1.732
H -1.049 -1.639 2.396
C 0.696 -2.006 1.178
O -1.905 0.626 2.903
H -4.243 1.672 2.734
C 1.430 1.345 -2.435
H -3.905 2.065 1.028
H 3.698 -1.522 -1.434
N -0.304 -0.152 -0.521
H 4.097 -0.214 -2.556
C -0.956 -0.461 0.580
C -3.931 1.276 1.775
C -0.507 -1.402 1.498
H 1.124 -2.752 1.834
P 1.713 -0.463 -2.316
H 3.612 0.161 -0.887
C -2.570 0.671 1.910
O -2.169 0.178 0.696
N 1.388 -1.721 0.072
H 0.369 1.531 -2.580
C 0.855 -0.796 -0.732
H -4.633 0.520 1.430
H 1.766 1.871 -1.542
H 1.974 1.722 -3.302

Bonds of each atom but hydrogen, with their lengths:
C1: H8 1.087, H10 1.088, P15 1.832, H16 1.089
C3: C13 1.384, H14 1.082, N19 1.335
O4: C17 1.196
C6: P15 1.834, H20 1.087, H23 1.090, H24 1.091
N9: C11 1.316, C21 1.343
C11: N9 1.316, C13 1.389, O18 1.376
C12: H5 1.083, H7 1.087, C17 1.496, H22 1.088
C13: H2 1.075, C3 1.384, C11 1.389
P15: C1 1.832, C6 1.834, C21 1.832
C17: O4 1.196, C12 1.496, O18 1.370
O18: C11 1.376, C17 1.370
N19: C3 1.335, C21 1.336
C21: N9 1.343, P15 1.832, N19 1.336

Double bond: O4=C17
Aromatic bonds: C3:C13, C3:N19, N9:C11, N9:C21, C11:C13, N19:C21

SMILES: CC(=O)Oc1ccnc(P(C)C)n1

Atoms in the order of the SMILES: C12, C17, O4, O18, C11, C13, C3, N19, C21, P15, C6, C1, N9

---

14
C4H7BrOS
O -0.210 2.899 0.462
C -0.556 0.373 -0.060
C 1.908 1.345 0.208
H -0.820 -2.704 -0.919
H 2.568 2.074 0.672
H 1.835 1.525 -0.862
H 2.246 0.333 0.422
H -1.937 -1.419 -1.421
H -1.028 0.807 -0.934
H -2.249 -2.365 0.049
C -1.474 -1.908 -0.566
S 0.281 1.588 0.941
C -0.703 -0.914 0.234
Br 0.136 -1.636 1.774

Bonds of each atom but hydrogen, with their lengths:
O1: S12 1.480
C2: H9 1.084, S12 1.783, C13 1.328
C3: H5 1.087, H6 1.087, H7 1.088, S12 1.801
C11: H4 1.089, H8 1.088, H10 1.090, C13 1.491
S12: O1 1.480, C2 1.783, C3 1.801
C13: C2 1.328, C11 1.491, Br14 1.897
Br14: C13 1.897

Double bonds: O1=S12, C2=C13

C13=C2 Z: Br14 and S12 on the same side

SMILES: C/C(Br)=C/[S@@](C)=O

Atoms in the order of the SMILES: C11, C13, Br14, C2, S12, C3, O1

---

29
C10H16O3
C 2.758 1.097 -3.539
O -3.050 -0.292 2.161
H 2.613 1.293 -4.599
H -1.173 -1.194 2.137
C -1.726 -0.341 1.774
H 3.889 0.254 0.066
H 3.279 1.955 -3.110
H 0.910 0.005 -3.276
C 1.423 0.868 -2.846
H 1.893 -1.531 -1.433
C -4.955 -1.121 3.248
H 3.975 -1.580 -0.146
H -5.133 -0.123 3.640
H -5.520 -1.218 2.322
C 0.200 0.607 0.584
O 0.241 0.566 -0.832
H 0.717 -0.254 1.018
C 2.325 -0.617 -1.040
O -2.807 -2.203 3.345
H -5.275 -1.874 3.958
C -1.226 0.622 1.010
H -1.855 1.437 0.677
H 2.085 1.492 -0.896
C 3.455 -0.652 -0.337
C 1.564 0.638 -1.350
C -3.499 -1.303 2.955
H 3.411 0.231 -3.441
H 0.714 1.512 0.932
H 0.768 1.728 -2.985

Bonds of each atom but hydrogen, with their lengths:
C1: H3 1.088, H7 1.092, C9 1.521, H27 1.089
O2: C5 1.380, C26 1.362
C5: O2 1.380, H4 1.079, C21 1.327
C9: C1 1.521, H8 1.092, C25 1.520, H29 1.090
C11: H13 1.087, H14 1.089, H20 1.083, C26 1.496
C15: O16 1.417, H17 1.094, C21 1.488, H28 1.097
O16: C15 1.417, C25 1.423
C18: H10 1.085, C24 1.331, C25 1.500
O19: C26 1.200
C21: C5 1.327, C15 1.488, H22 1.082
C24: H6 1.082, H12 1.081, C18 1.331
C25: C9 1.520, O16 1.423, C18 1.500, H23 1.099
C26: O2 1.362, C11 1.496, O19 1.200

Double bonds: C5=C21, C18=C24, O19=C26

C25 [C@@H]: H23, C9, O16 clockwise seen from C18
C21=C5 E: C15 and O2 on opposite sides

SMILES: C=C[C@@H](CC)OC/C=C/OC(C)=O

Atoms in the order of the SMILES: C24, C18, C25, C9, C1, O16, C15, C21, C5, O2, C26, C11, O19

---

23
C9H10O4
O 1.670 0.886 2.001
C -0.034 0.844 0.352
H 2.510 -0.285 -1.805
O -2.056 -0.339 0.550
C -0.299 0.092 -3.345
H -2.555 -1.901 1.826
H -0.702 1.510 -0.186
H -0.286 1.177 2.524
C 1.493 -0.345 -1.420
H 1.361 -1.344 -1.010
O 3.341 -0.068 0.849
O -0.161 -1.514 0.822
H 1.615 1.672 -0.703
C -0.725 -0.476 0.583
H -1.014 0.264 -4.110
C 0.529 -0.119 -2.494
C 0.382 1.438 1.707
C 1.333 0.689 -0.311
H -2.514 -2.314 0.103
C 2.256 0.429 0.865
H 0.467 2.523 1.642
H -3.829 -1.280 0.735
C -2.782 -1.546 0.824

Bonds of each atom but hydrogen, with their lengths:
O1: C17 1.432, C20 1.357
C2: H7 1.086, C14 1.508, C17 1.537, C18 1.527
O4: C14 1.338, C23 1.435
C5: H15 1.061, C16 1.206
C9: H3 1.089, H10 1.088, C16 1.461, C18 1.525
O11: C20 1.194
O12: C14 1.205
C14: C2 1.508, O4 1.338, O12 1.205
C16: C5 1.206, C9 1.461
C17: O1 1.432, C2 1.537, H8 1.087, H21 1.090
C18: C2 1.527, C9 1.525, H13 1.095, C20 1.517
C20: O1 1.357, O11 1.194, C18 1.517
C23: O4 1.435, H6 1.087, H19 1.087, H22 1.084

Double bonds: O11=C20, O12=C14
Triple bond: C5#C16

SMILES: C#CC[C@@H]1C(=O)OC[C@@H]1C(=O)OC

Atoms in the order of the SMILES: C5, C16, C9, C18, C20, O11, O1, C17, C2, C14, O12, O4, C23

---

29
C13H16
C -0.822 1.134 -0.765
H 1.666 -3.042 0.803
H -0.852 4.456 -1.474
C 1.016 -3.142 1.673
C -1.717 -0.078 -0.925
H -1.053 -3.463 2.119
C -0.429 -3.364 1.227
C -0.479 3.504 -1.116
H 1.362 -3.989 2.265
C 1.231 2.203 -0.074
H -0.214 -5.501 0.986
C -0.914 -2.207 0.469
H -1.590 -4.819 0.106
C 1.653 4.664 -0.430
H 2.209 2.126 0.387
H 1.066 5.531 -0.134
H 1.107 -2.239 2.273
C 0.790 3.438 -0.537
H 2.445 4.522 0.301
C -0.558 -4.646 0.405
C -1.286 -1.253 -0.170
H 0.794 0.115 0.192
C 0.438 1.063 -0.184
H -2.731 0.189 -0.623
C -1.271 2.372 -1.230
H -2.254 2.449 -1.678
H 2.121 4.895 -1.388
H 0.050 -4.576 -0.497
H -1.774 -0.340 -1.984

Bonds of each atom but hydrogen, with their lengths:
C1: C5 1.515, C23 1.389, C25 1.397
C4: H2 1.091, C7 1.528, H9 1.090, H17 1.088
C5: C1 1.515, C21 1.462, H24 1.091, H29 1.092
C7: C4 1.528, H6 1.093, C12 1.466, C20 1.528
C8: H3 1.083, C18 1.396, C25 1.386
C10: H15 1.084, C18 1.391, C23 1.393
C12: C7 1.466, C21 1.207
C14: H16 1.088, C18 1.503, H19 1.087, H27 1.091
C18: C8 1.396, C10 1.391, C14 1.503
C20: C7 1.528, H11 1.089, H13 1.088, H28 1.090
C21: C5 1.462, C12 1.207
C23: C1 1.389, C10 1.393, H22 1.080
C25: C1 1.397, C8 1.386, H26 1.083

Triple bond: C12#C21
Aromatic bonds: C1:C23, C1:C25, C8:C18, C8:C25, C10:C18, C10:C23

SMILES: Cc1ccc(CC#CC(C)C)cc1

Atoms in the order of the SMILES: C14, C18, C8, C25, C1, C5, C21, C12, C7, C20, C4, C23, C10

---

28
C11H13NO3
H -0.063 -1.742 -2.484
C 0.591 0.648 -2.085
C -3.854 -0.812 1.807
C -1.785 -1.141 2.831
O -2.971 -1.751 2.388
H -4.150 -0.056 2.539
H 3.389 3.407 -2.526
H 4.283 2.925 -1.204
N 3.694 2.630 -1.965
C -0.904 -1.485 0.483
H -3.397 -0.312 0.947
H -1.273 -1.869 3.461
C 2.695 1.729 -1.616
C -0.286 -1.195 -0.683
O -0.675 -1.924 -1.765
C 0.732 -0.172 -0.962
H -4.732 -1.359 1.476
H -1.988 -0.249 3.431
H 2.000 -0.652 0.698
C 2.847 0.898 -0.501
H 1.419 2.229 -3.272
H 3.734 0.989 0.112
C 1.876 -0.030 -0.174
C 1.552 1.593 -2.406
O -0.009 0.158 1.975
C -0.807 -0.731 1.728
H -1.619 -2.296 0.466
H -0.298 0.569 -2.699

Bonds of each atom but hydrogen, with their lengths:
C2: C16 1.398, C24 1.385, H28 1.083
C3: O5 1.414, H6 1.093, H11 1.095, H17 1.086
C4: O5 1.405, H12 1.090, H18 1.094, C26 1.530
O5: C3 1.414, C4 1.405
N9: H7 1.006, H8 1.007, C13 1.390
C10: C14 1.351, C26 1.459, H27 1.081
C13: N9 1.390, C20 1.399, C24 1.396
C14: C10 1.351, O15 1.361, C16 1.470
O15: H1 0.962, C14 1.361
C16: C2 1.398, C14 1.470, C23 1.396
C20: C13 1.399, H22 1.082, C23 1.382
C23: C16 1.396, H19 1.078, C20 1.382
C24: C2 1.385, C13 1.396, H21 1.083
O25: C26 1.220
C26: C4 1.530, C10 1.459, O25 1.220

Double bonds: C10=C14, O25=C26
Aromatic bonds: C2:C16, C2:C24, C13:C20, C13:C24, C16:C23, C20:C23

C10=C14 E: C26 and O15 on opposite sides

SMILES: COCC(=O)/C=C(/O)c1ccc(N)cc1

Atoms in the order of the SMILES: C3, O5, C4, C26, O25, C10, C14, O15, C16, C23, C20, C13, N9, C24, C2